**Tautomers (calculated, gas phase, 298.15 K, machine-learned potential, ±0.5 kcal/mol)**

tautomer A: tautomer B | ΔH (A to B) (kcal/mol) | ΔG (A to B) (kcal/mol)
- COC(=O)CCCCCOC(C)=O: C=C(O)OCCCCC=C(O)OC | 51.7 | 53.3
- COC(=O)CCCCCOC(C)=O: C=C(O)OCCCCCC(=O)OC | 25.4 | 26.1
- COC(=O)CCCCCS: COC(O)=CCCCCS | 26.2 | 25.7
- COCCCCCC(=O)O: COCCCCC=C(O)O | 26.4 | 25.2
- COCCCCCC=O: COCCCCC=CO | 8.2 | 9.1
- CS(=O)(=O)CCCCCC=O: CS(=O)(=O)CCCCC=CO | 6.1 | 7.7
- CSCCCCCC(C)=O: C=C(O)CCCCCSC | 12.1 | 13.1
- CSCCCCCC(C)=O: CSCCCCC=C(C)O | 10.3 | 10.9
- CSCCCCCC=O: CSCCCCC=CO | 8.9 | 8.4
- CSCCCCCOC(C)=O: C=C(O)OCCCCCSC | 26.2 | 26.0